Distorted molecules, calculated positions (Å), displacements from the relaxed shape (Å), forces (kJ/mol/Å, ±0.9) and work on the way back, half of force times distance (kJ/mol). Atoms in the order of the SMILES, hydrogens last

N#CCCO/C=C\Br

14
positions, displacements, forces, work
N -0.332 -2.482 -3.221 0.000 0.000 0.000 2.0 2.7 3.0 0.0
C 0.148 -1.779 -2.440 0.000 0.000 0.000 -2.7 -3.6 -3.8 0.0
C 0.713 -0.884 -1.433 0.000 0.000 0.000 0.2 1.6 1.5 0.0
C -0.361 -0.410 -0.471 0.000 0.000 0.000 1.6 -0.9 2.3 0.0
O 0.293 0.438 0.459 0.000 0.000 0.000 6.6 -1.0 -1.7 0.0
C -0.523 0.970 1.398 0.000 0.000 0.000 -58.6 -8.5 -3.0 0.0
C -0.072 1.710 2.406 0.000 0.000 0.000 -348.5 -70.3 -43.1 0.0
Br 1.604 2.053 2.623 -0.144 -0.030 -0.018 428.8 91.8 60.8 32.8
H 1.494 -1.407 -0.883 0.000 0.000 0.000 0.2 -0.8 0.1 0.0
H 1.169 -0.028 -1.927 0.000 0.000 0.000 0.2 0.7 -0.5 0.0
H -0.816 -1.259 0.043 0.000 0.000 0.000 0.1 1.5 -0.4 0.0
H -1.140 0.138 -1.005 0.000 0.000 0.000 -0.3 0.6 0.3 0.0
H -1.584 0.776 1.296 0.000 0.000 0.000 -0.8 -3.2 -4.7 0.0
H -0.735 2.135 3.138 0.000 0.000 0.000 -28.7 -10.6 -10.7 0.0

Sum of the work: 32.8 kJ/mol. Energy above the relaxed shape: 29.2 kJ/mol

C[Si](C)(C)CN(C=O)CC(F)(F)F

27
positions, displacements, forces, work
C -2.086 -1.849 -0.397 -0.061 -0.012 -0.115 84.3 -75.1 203.2 13.8
Si -0.292 -1.393 0.049 -0.042 -0.019 -0.040 60.1 50.5 85.0 3.4
C -0.179 -0.681 1.847 -0.058 0.080 0.004 239.4 -396.2 11.8 22.8
C 0.891 -2.839 -0.084 0.046 0.011 0.122 303.9 379.3 -605.0 27.8
C 0.159 0.014 -1.172 -0.024 -0.005 -0.023 329.1 -245.2 282.4 6.6
N 0.783 1.146 -0.617 -0.102 -0.036 -0.022 673.8 -375.1 250.6 30.4
C 2.185 1.005 -0.185 0.079 0.007 -0.143 -232.4 -7.6 284.8 29.6
O 2.695 -0.082 0.037 0.063 0.010 -0.041 -17.3 100.1 -128.4 -2.6
C 0.315 2.355 -0.616 -0.037 -0.148 0.144 -103.5 765.7 -568.4 95.7
C -0.779 2.767 0.283 -0.035 -0.060 0.046 241.3 321.7 -49.6 15.0
F -0.365 2.750 1.513 -0.074 -0.047 0.023 109.5 138.9 238.1 4.6
F -1.670 1.926 0.267 0.096 -0.040 0.107 -545.2 -384.6 -90.4 23.3
F -1.314 4.019 -0.052 -0.087 -0.031 -0.057 96.0 -152.8 59.6 3.5
H -2.616 -0.935 -0.145 0.081 0.062 -0.044 -43.4 7.3 -58.4 0.2
H -2.198 -2.244 -1.402 -0.051 -0.096 -0.082 -29.2 21.9 3.6 0.5
H -2.431 -2.593 0.389 -0.080 0.074 0.040 26.7 55.7 -109.6 1.2
H -0.779 0.135 2.033 -0.052 0.004 0.026 -93.7 179.3 58.4 -3.6
H 0.932 -0.609 2.202 0.022 -0.077 0.094 -187.7 46.4 -89.1 8.0
H -0.511 -1.564 2.502 -0.031 -0.029 -0.023 1.0 115.4 -73.3 0.8
H 2.058 -2.582 -0.006 0.173 0.016 -0.001 -274.4 -72.9 26.4 24.3
H 0.506 -3.611 0.369 -0.047 0.068 -0.073 -125.8 -415.2 294.4 21.9
H 0.756 -3.206 -1.277 -0.013 -0.010 -0.039 43.6 99.3 267.1 6.0
H 0.782 -0.356 -1.927 -0.010 0.046 0.028 72.9 -72.0 -132.0 3.9
H -0.677 0.329 -1.527 0.064 -0.057 0.068 -522.1 174.7 -261.7 30.6
H 2.564 1.958 0.403 -0.017 0.026 0.113 -48.4 -118.6 -175.4 11.0
H 1.110 3.171 -0.661 -0.026 -0.073 -0.050 -66.7 -105.2 82.1 -2.7
H -0.086 2.604 -1.728 -0.024 -0.029 0.032 8.4 -36.0 193.8 -3.5

Sum of the work: 372.6 kJ/mol. Energy above the relaxed shape: 368.5 kJ/mol

O=C(/C=C/c1ccc([N+](=O)[O-])cc1)OCF

24
positions, displacements, forces, work
O -0.734 3.435 1.138 0.000 0.000 0.000 1.8 -6.9 6.5 0.0
C -0.618 3.008 0.022 0.000 0.000 0.000 -4.7 9.9 -29.3 0.0
C -0.312 1.616 -0.352 0.000 0.000 0.000 -47.8 199.1 24.5 0.0
C -0.127 0.704 0.610 0.000 0.000 0.000 -110.2 560.0 -106.9 0.0
C 0.152 -0.467 0.079 -0.027 0.246 -0.339 77.8 -740.4 1159.8 288.7
C 0.269 -1.533 1.546 0.000 0.000 0.000 7.6 39.9 -242.9 0.0
C 0.547 -2.888 1.428 0.000 0.000 0.000 -45.0 191.7 88.5 0.0
C 0.739 -3.409 0.160 0.000 0.000 0.000 8.6 13.4 -172.1 0.0
N 1.031 -4.841 0.019 0.000 0.000 0.000 0.4 5.1 -10.4 0.0
O 1.092 -5.508 1.040 0.000 0.000 0.000 -0.8 2.4 4.1 0.0
O 1.194 -5.276 -1.111 0.000 0.000 0.000 1.0 -3.5 -2.3 0.0
C 0.664 -2.627 -0.985 0.000 0.000 0.000 21.7 -156.6 124.2 0.0
C 0.384 -1.279 -0.848 0.000 0.000 0.000 55.2 -20.2 -705.7 0.0
O -0.747 3.777 -1.099 0.000 0.000 0.000 -1.1 5.8 3.1 0.0
C -1.092 5.115 -0.873 0.000 0.000 0.000 0.3 2.6 -2.1 0.0
F -2.447 5.214 -0.750 0.000 0.000 0.000 -1.1 -0.8 0.3 0.0
H -0.256 1.394 -1.408 0.000 0.000 0.000 1.9 -2.5 0.4 0.0
H -0.219 1.045 1.635 0.000 0.000 0.000 14.3 -63.9 1.2 0.0
H 0.114 -1.104 2.526 0.000 0.000 0.000 -4.1 21.7 -2.1 0.0
H 0.614 -3.532 2.289 0.000 0.000 0.000 0.5 -3.1 7.7 0.0
H 0.826 -3.078 -1.950 0.000 0.000 0.000 -2.9 11.6 1.3 0.0
H 0.326 -0.664 -1.735 0.000 0.000 0.000 25.4 -65.7 -147.4 0.0
H -0.639 5.483 0.042 0.000 0.000 0.000 0.8 -0.1 -0.3 0.0
H -0.785 5.662 -1.758 0.000 0.000 0.000 0.1 0.6 0.1 0.0

Sum of the work: 288.7 kJ/mol. Energy above the relaxed shape: 366.1 kJ/mol

O=CC[C@@H](F)COC(F)(F)F

17
positions, displacements, forces, work
O 1.925 1.584 0.830 -0.023 0.059 -0.005 235.4 -463.3 -332.2 15.5
C 2.300 0.558 0.041 0.040 -0.088 -0.025 -410.5 616.4 422.2 40.6
C 1.342 0.114 -0.930 -0.035 -0.026 0.108 239.5 -31.6 -569.6 34.5
C 0.037 0.827 -1.134 0.024 0.034 -0.061 -31.4 -79.7 311.1 11.2
F -0.614 0.292 -2.220 0.009 -0.085 0.015 48.0 78.3 -60.3 3.6
C -0.828 0.412 0.043 0.039 -0.055 -0.062 -25.9 192.1 356.9 16.9
O -0.775 -1.015 0.297 0.048 -0.061 -0.010 -72.2 -127.1 -98.0 -2.6
C -1.638 -1.551 1.161 0.003 -0.137 -0.100 -99.6 523.5 393.5 55.7
F -1.444 -2.810 1.429 0.029 -0.091 0.072 -75.0 54.8 -122.4 8.0
F -2.987 -1.056 1.081 -0.059 0.117 0.088 152.7 -253.2 -197.0 28.0
F -1.465 -0.847 2.408 -0.075 0.021 -0.048 121.3 -136.9 -52.8 4.7
H 3.247 0.141 0.084 -0.002 -0.024 -0.053 183.7 -74.7 31.2 0.1
H 2.007 0.372 -2.022 0.118 0.047 -0.036 -146.0 -61.4 253.6 14.6
H 1.277 -0.984 -1.084 -0.005 -0.042 -0.140 -20.2 64.0 48.9 4.7
H 0.084 1.957 -1.006 -0.025 0.079 0.116 6.2 -133.5 -104.7 11.4
H -1.826 0.743 -0.242 0.062 -0.032 -0.129 -24.3 -38.1 45.5 3.1
H -0.494 0.956 1.134 0.001 -0.021 0.143 -81.6 -129.8 -326.2 22.0

Sum of the work: 272.0 kJ/mol. Energy above the relaxed shape: 298.7 kJ/mol

C=C/C=C(\C(=O)c1ccco1)c1ccc(Cl)cc1

29
positions, displacements, forces, work
C 3.563 -0.255 2.945 0.008 0.021 0.114 -249.8 155.3 -824.4 46.4
C 2.328 -0.513 2.259 -0.011 0.037 -0.081 421.1 -79.3 569.7 26.9
C 2.004 -0.298 0.987 0.022 -0.062 0.017 153.9 310.0 -390.9 11.2
C 0.809 -0.430 0.445 0.020 0.033 0.064 -348.2 -160.7 -435.6 20.1
C -0.329 -1.205 1.064 -0.022 -0.051 -0.075 97.4 -29.2 293.9 11.3
O -0.068 -2.282 1.661 0.070 -0.062 -0.040 -144.5 211.1 -157.9 8.4
C -1.624 -0.404 1.190 -0.027 0.054 -0.004 224.5 -586.7 252.7 19.4
C -1.938 0.785 0.782 0.062 0.004 0.002 -470.2 111.1 -4.9 14.4
C -3.408 0.919 0.991 -0.046 0.011 -0.180 93.0 -316.6 285.1 29.5
C -3.707 -0.293 1.742 -0.027 -0.031 -0.044 167.1 284.7 -144.5 3.5
O -2.659 -1.113 1.973 -0.036 -0.012 0.161 148.3 257.1 -334.8 31.2
C 0.428 -0.187 -1.109 -0.097 -0.104 -0.088 593.0 683.3 506.5 86.6
C 0.982 1.156 -1.700 -0.101 0.086 -0.117 366.7 -676.1 2037.3 166.8
C 0.827 1.482 -2.785 -0.027 0.080 0.126 -142.9 516.2 -1872.1 95.4
C 0.072 0.541 -3.623 0.022 -0.037 0.065 177.4 680.5 -396.8 23.5
Cl -0.210 1.160 -5.405 0.033 0.172 -0.062 36.3 -102.2 218.4 15.0
C -0.580 -0.427 -3.142 -0.054 0.140 0.012 -131.6 -395.9 63.4 23.8
C -0.296 -0.885 -1.866 -0.007 0.002 -0.042 -345.1 -422.1 128.5 1.9
H 4.361 0.220 2.232 0.046 0.035 0.019 -121.3 -79.9 186.4 2.4
H 3.722 -0.522 3.879 -0.095 -0.009 0.028 79.5 -104.3 398.7 -2.3
H 1.591 -1.084 2.711 -0.006 -0.055 -0.254 -108.7 -80.0 173.6 19.5
H 2.756 0.290 0.441 -0.003 0.059 0.065 -24.7 -41.0 -36.7 2.4
H -1.359 1.486 0.320 0.037 -0.016 0.062 146.6 134.0 -115.6 1.9
H -4.031 1.799 1.033 -0.014 0.052 0.016 4.2 -13.2 -45.9 0.7
H -4.523 -0.661 2.243 0.059 -0.029 0.006 -213.0 -19.8 71.8 5.8
H 1.703 1.697 -1.001 0.014 -0.028 -0.030 -124.8 -58.9 -76.7 -1.1
H 1.421 2.358 -3.215 0.137 0.063 0.126 -136.8 -120.5 16.9 12.1
H -1.056 -1.115 -3.723 0.091 0.082 0.050 -165.8 -117.0 -177.6 16.8
H -0.752 -1.750 -1.276 -0.021 0.034 0.136 18.1 60.3 -188.6 12.0

Sum of the work: 705.4 kJ/mol. Energy above the relaxed shape: 654.1 kJ/mol